Deprotonation enthalpies (computed, gas phase, 298.15 K, ±2 kJ/mol):

C=CC(C=O)CO

ion formed: atom | deprotonation enthalpy (kJ/mol)
- C=C[C-](C=O)CO: C | 1422.0
- C=CC(C=O)C[O-]: O | 1526.8

CC(=O)C(=O)CC(=O)O

- CC(=O)C(=O)[CH-]C(=O)O: C | 1347.5
- CC(=O)C(=O)CC(=O)[O-]: O | 1378.7

CC(=O)Cc1ccc(-c2ccc(N)cc2)[nH]1

- CC(=O)[CH-]c1ccc(-c2ccc(N)cc2)[nH]1: C | 1431.4
- CC(=O)Cc1ccc(-c2ccc(N)cc2)[n-]1: N | 1440.8
- [CH2-]C(=O)Cc1ccc(-c2ccc(N)cc2)[nH]1: C | 1476.0
- CC(=O)Cc1ccc(-c2ccc([NH-])cc2)[nH]1: N | 1504.2

C#CC(Br)(Oc1nn[nH]n1)[Si](C)(C)c1nnno1

- C#CC(Br)(Oc1nn[n-]n1)[Si](C)(C)c1nnno1: N | 1345.1
- [C-]#CC(Br)(Oc1nn[nH]n1)[Si](C)(C)c1nnno1: C | 1463.0